**Calculated reaction enthalpies from bond strengths (gas phase, 298.15 K, bond dissociation enthalpies in kJ/mol, ±2 kJ/mol)**

COCc1ccco1 (2-methoxymethylfuran) + S (hydrogen sulfide) → SCc1ccco1 + CO (methanol)
Broken: C-O in COCc1ccco1 (2-methoxymethylfuran) 287.8, S-H in S (hydrogen sulfide) 380.5
Formed: C-S in SCc1ccco1 245.5, O-H in CO (methanol) 438.1
ΔH = 668.3 - 683.6 = -15.3 kJ/mol